## Heats of reaction (computed, isolated molecules, 298.15 K, machine-learned potential, ±0.8 kcal/mol)

reaction,heat of reaction (kcal/mol),ΔG (kcal/mol)
O=C(O)Cc1cccc(C[N+](=O)[O-])c1 + O[N+](=O)[O-] (nitric acid) → O=C(O)Cc1cc(C[N+](=O)[O-])cc([N+](=O)[O-])c1 + O (water),-29.1,-27.4
O=C(O)Cc1cccc(C[N+](=O)[O-])c1 + C (methane) → CCc1cccc(C[N+](=O)[O-])c1 + O=CO (formic acid),8.2,6.1
O=C(O)Cc1cccc(C[N+](=O)[O-])c1 + 3 [H][H] (hydrogen) → NCc1cccc(CC(=O)O)c1 + 2 O (water),-103.4,-100.3
O=C(O)Cc1cccc(C[N+](=O)[O-])c1 + C (methane) → CC(=O)O (acetic acid) + Cc1cccc(C[N+](=O)[O-])c1,0.9,-2.5
O=C(O)Cc1cccc(C[N+](=O)[O-])c1 → Cc1cccc(C[N+](=O)[O-])c1 + O=C=O (carbon dioxide),-8.2,-19.6
O=C(O)Cc1cccc(C[N+](=O)[O-])c1 + O[N+](=O)[O-] (nitric acid) → O=C(O)Cc1cccc(C[N+](=O)[O-])c1[N+](=O)[O-] + O (water),-25.7,-23.0
O=C(O)Cc1cccc(C[N+](=O)[O-])c1 + CO (methanol) → COC(=O)Cc1cccc(C[N+](=O)[O-])c1 + O (water),-5.0,-3.5
O=C(O)Cc1cccc(C[N+](=O)[O-])c1 + ClCl (chlorine) → O=C(O)Cc1cccc(C[N+](=O)[O-])c1Cl + Cl (hydrogen chloride),-28.3,-27.3